Geometry (computed, isolated molecules, Å, at the energy minimum):

**C[C@@H](C[C@@H]1CO1)OC(=O)CCc1ccccc1, C14H18O3**

35
C[C@@H](C[C@@H]1CO1)OC(=O)CCc1ccccc1
C -0.2310 2.7699 -2.0518
C -0.7150 2.1461 -0.7624
C -1.5886 0.9144 -0.9566
C -0.8910 -0.2129 -1.6631
C -1.0385 -0.4236 -3.1022
O -1.7500 -1.2397 -2.1683
O 0.4781 1.7776 -0.0280
C 0.3575 1.6921 1.3062
O -0.6557 1.9408 1.9113
C 1.6363 1.2248 1.9522
C 1.3810 -0.0556 2.7575
C 0.8787 -1.1700 1.8782
C -0.4853 -1.4521 1.7956
C -0.9572 -2.4372 0.9337
C -0.0692 -3.1559 0.1420
C 1.2936 -2.8871 0.2205
C 1.7618 -1.9000 1.0815
H -1.0844 3.0573 -2.6651
H 0.3607 3.6587 -1.8429
H 0.3819 2.0697 -2.6165
H -1.2606 2.8731 -0.1631
H -2.4737 1.1980 -1.5293
H -1.9273 0.5672 0.0202
H 0.0040 -0.5961 -1.1845
H -0.2611 -0.9358 -3.6548
H -1.6569 0.2590 -3.6737
H 1.9818 2.0185 2.6154
H 2.3891 1.0557 1.1852
H 2.3105 -0.3505 3.2454
H 0.6499 0.1602 3.5357
H -1.1786 -0.8850 2.4034
H -2.0182 -2.6339 0.8690
H -0.4382 -3.9084 -0.5392
H 1.9915 -3.4445 -0.3889
H 2.8240 -1.6948 1.1375

Rotational constants (GHz): 0.555, 0.476, 0.308

**C[C@@H](C[C@H]1CO1)OC(=O)CCc1ccccc1, C14H18O3**

35
C[C@@H](C[C@H]1CO1)OC(=O)CCc1ccccc1
C -0.0807 -0.3187 -3.3315
C 0.8170 0.2858 -2.2773
C 0.2146 1.4901 -1.5652
C -1.0982 1.2009 -0.9010
C -2.1111 2.2382 -0.7363
O -2.2622 1.2325 -1.7432
O 1.0640 -0.7719 -1.3148
C 2.1613 -0.6450 -0.5550
O 2.9510 0.2616 -0.6519
C 2.2981 -1.7896 0.4193
C 0.9827 -2.2552 1.0344
C 0.1701 -1.1698 1.6992
C -1.2005 -1.3653 1.8867
C -1.9896 -0.3900 2.4827
C -1.4191 0.8095 2.8990
C -0.0575 1.0156 2.7201
C 0.7319 0.0319 2.1280
H -0.3364 0.4348 -4.0746
H 0.4246 -1.1453 -3.8271
H -1.0064 -0.6809 -2.8898
H 1.7788 0.5727 -2.6998
H 0.0761 2.2890 -2.2965
H 0.9265 1.8428 -0.8171
H -1.1042 0.3850 -0.1871
H -1.9153 3.2340 -1.1157
H -2.8116 2.1697 0.0856
H 3.0151 -1.4748 1.1743
H 2.7521 -2.6209 -0.1235
H 1.2070 -3.0365 1.7647
H 0.3689 -2.7174 0.2618
H -1.6532 -2.2895 1.5503
H -3.0489 -0.5619 2.6133
H -2.0306 1.5743 3.3566
H 0.3971 1.9439 3.0370
H 1.7886 0.2203 1.9943

Rotational constants (GHz): 0.545, 0.470, 0.317